**Computed electron affinities of radicals (gas phase, 298.15 K, machine-learned potential, ±0.6 kcal/mol)**

radical: anion | electron affinity (kcal/mol)
- O=C1OCC(OC(F)(F)F)[C]1c1ccc(Cl)cc1: O=C1OCC(OC(F)(F)F)[C-]1c1ccc(Cl)cc1 | 68.2
- COCC(B([O])O)c1ccccc1: COCC(B([O-])O)c1ccccc1 | 74.9